**Electron affinities of radicals (computed, gas phase, 298.15 K, ±0.5 kcal/mol)**

| radical | anion | electron affinity (kcal/mol) |
| --- | --- | --- |
| CCc1ccc([O])cc1 | CCc1ccc([O-])cc1 | 49.9 |
| [CH2]C(=O)C1CCOC1 | [CH2-]C(=O)C1CCOC1 | 48.4 |
| CC(=O)[C]1CCOC1 | CC(=O)[C-]1CCOC1 | 38.7 |
| N#Cc1cc2ccc(C([O])=O)cc2o1 | N#Cc1cc2ccc(C(=O)[O-])cc2o1 | 92.6 |
| COCC([NH])CCC#N | COCC([NH-])CCC#N | 34.4 |
| COCC(N)C[CH]C#N | COCC(N)C[CH-]C#N | 34.5 |
| [CH2]C(=O)CC1CCC1=O | [CH2-]C(=O)CC1CCC1=O | 50.9 |
| CC(=O)[CH]C1CCC1=O | CC(=O)[CH-]C1CCC1=O | 48.0 |
| CC(=O)C[C]1CCC1=O | CC(=O)C[C-]1CCC1=O | 46.3 |
| CC(=O)CC1C[CH]C1=O | CC(=O)CC1C[CH-]C1=O | 50.0 |
| Cc1ccc([CH]C(=O)S)cc1 | Cc1ccc([CH-]C(=O)S)cc1 | 52.8 |
| Cc1ccc(CC(=O)[S])cc1 | Cc1ccc(CC(=O)[S-])cc1 | 67.4 |
| [C]#Cc1cncc(O)c1 | [C-]#Cc1cncc(O)c1 | 80.0 |
| C#Cc1cncc([O])c1 | C#Cc1cncc([O-])c1 | 64.8 |
| [CH2]C(=O)NC(=O)CCc1ccccc1 | [CH2-]C(=O)NC(=O)CCc1ccccc1 | 53.8 |
| CC(=O)[N]C(=O)CCc1ccccc1 | CC(=O)[N-]C(=O)CCc1ccccc1 | 82.4 |
| CC(=O)NC(=O)[CH]Cc1ccccc1 | CC(=O)NC(=O)[CH-]Cc1ccccc1 | 53.2 |
| O=C1[C](S)CCC1Cl | O=C1[C-](S)CCC1Cl | 46.8 |
| O=C1C([S])CCC1Cl | O=C1C([S-])CCC1Cl | 65.4 |
| O=C1[C](Cl)CCC1S | O=C1[C-](Cl)CCC1S | 53.8 |
| [C]#CCCC(O)Oc1ccccc1 | [C-]#CCCC(O)Oc1ccccc1 | 80.6 |
| C#CCCC([O])Oc1ccccc1 | C#CCCC([O-])Oc1ccccc1 | 70.4 |